Calculated reaction thermochemistry (gas phase, 298.15 K, ±0.6 kcal/mol):

| reaction | ΔH (kcal/mol) |
| --- | --- |
| CC(C)C1C(=O)NC1Oc1ccccc1 + O[N+](=O)[O-] ⇌ CC(C)C1C(=O)NC1Oc1cccc([N+](=O)[O-])c1 + O | -30.4 |
| CC(C)C1C(=O)NC1Oc1ccccc1 + O[N+](=O)[O-] ⇌ CC(C)C1C(=O)NC1Oc1ccccc1[N+](=O)[O-] + O | -25.0 |
| CC(=O)C(O)C(F)(F)F + NO ⇌ CC(=NO)C(O)C(F)(F)F + O | -10.6 |
| CC(=O)C(O)C(F)(F)F + O ⇌ CC(O)(O)C(O)C(F)(F)F | -5.4 |
| CCc1coc(Cl)n1 + ClCl ⇌ ClCCc1coc(Cl)n1 + Cl | -28.5 |
| CCc1coc(Cl)n1 + O[N+](=O)[O-] ⇌ CCc1nc(Cl)oc1[N+](=O)[O-] + O | -22.8 |
| O=C(CCCl)CB(O)O + C ⇌ CB(O)O + CC(=O)CCCl | 5.3 |
| O=C(CCCl)CB(O)O + ClCl ⇌ O=C(CB(O)O)CC(Cl)Cl + Cl | -26.8 |